## Calculated conformers (gas phase, atoms numbered as in the SMILES, hydrogens last, ±0.4 kJ/mol)

### N#CC[C@@H](C(=O)O)C(=O)NCCN

conformer,shape,ΔE (kJ/mol)
1,C2-C3-C4-C5 -64°; C3-C4-C5-O6 130°; C4-C5-O7-H17 -180°; C3-C4-C8-O9 52°; C4-C8-N10-C11 177°; hydrogen bond N10-H···O6 1.91 Å,0.00
2,C2-C3-C4-C5 68°; C3-C4-C5-O6 28°; C4-C5-O7-H17 -178°; C3-C4-C8-O9 7°; C4-C8-N10-C11 178°,1.37
3,C2-C3-C4-C5 176°; C3-C4-C5-O6 1°; C4-C5-O7-H17 -178°; C3-C4-C8-O9 -73°; C4-C8-N10-C11 -173°,1.51
4,C2-C3-C4-C5 168°; C3-C4-C5-O6 -163°; C4-C5-O7-H17 178°; C3-C4-C8-O9 -23°; C4-C8-N10-C11 176°,1.80

### N#CCNC(=O)CCC(F)(F)F

conformer,shape,ΔE (kJ/mol)
1,C2-C3-N4-C5 90°; C3-N4-C5-O6 8°; N4-C5-C7-C8 -180°; C5-C7-C8-C9 179°; C7-C8-C9-F10 -60°,0.00
2,C2-C3-N4-C5 116°; C3-N4-C5-O6 1°; N4-C5-C7-C8 -138°; C5-C7-C8-C9 79°; C7-C8-C9-F10 63°,0.58
3,C2-C3-N4-C5 106°; C3-N4-C5-O6 3°; N4-C5-C7-C8 -139°; C5-C7-C8-C9 79°; C7-C8-C9-F10 -176°,0.61
4,C2-C3-N4-C5 129°; C3-N4-C5-O6 -2°; N4-C5-C7-C8 -133°; C5-C7-C8-C9 77°; C7-C8-C9-F10 63°,0.76
5,C2-C3-N4-C5 118°; C3-N4-C5-O6 5°; N4-C5-C7-C8 140°; C5-C7-C8-C9 -80°; C7-C8-C9-F10 -64°,2.33

### NC(=O)C[C@@H](C(=O)NCCO)C(F)(F)F

conformer,shape,ΔE (kJ/mol)
1,H16-N1-C2-O3 1°; N1-C2-C4-C5 -167°; C2-C4-C5-C6 77°; C4-C5-C6-O7 90°; C5-C6-N8-C9 170°; hydrogen bond N8-H···O3 2.10 Å; hydrogen bond O11-H···O7 1.88 Å,0.00
2,H16-N1-C2-O3 174°; N1-C2-C4-C5 84°; C2-C4-C5-C6 50°; C4-C5-C6-O7 -107°; C5-C6-N8-C9 -167°; hydrogen bond O11-H···O3 1.92 Å,0.41
3,H16-N1-C2-O3 -179°; N1-C2-C4-C5 -162°; C2-C4-C5-C6 76°; C4-C5-C6-O7 86°; C5-C6-N8-C9 179°; hydrogen bond N8-H···O3 2.28 Å,7.04
4,H16-N1-C2-O3 0°; N1-C2-C4-C5 155°; C2-C4-C5-C6 150°; C4-C5-C6-O7 7°; C5-C6-N8-C9 -174°; hydrogen bond O11-H···O7 1.88 Å,7.28
5,H16-N1-C2-O3 171°; N1-C2-C4-C5 78°; C2-C4-C5-C6 -77°; C4-C5-C6-O7 -2°; C5-C6-N8-C9 -175°; hydrogen bond N1-H···O7 1.97 Å,10.96

### NC(=O)C[C@@H](Cc1ccccc1)C(=O)NCC=O

conformer,shape,ΔE (kJ/mol)
1,H19-N1-C2-O3 -8°; N1-C2-C4-C5 -72°; C2-C4-C5-C6 -36°; C4-C5-C6-C7 -177°; C5-C6-C7-C8 -99°; hydrogen bond N1-H···O14 1.93 Å,0.00
2,H19-N1-C2-O3 162°; N1-C2-C4-C5 94°; C2-C4-C5-C6 175°; C4-C5-C6-C7 -62°; C5-C6-C7-C8 106°; hydrogen bond N1-H···O14 2.24 Å,6.36
3,H19-N1-C2-O3 -4°; N1-C2-C4-C5 164°; C2-C4-C5-C6 167°; C4-C5-C6-C7 -62°; C5-C6-C7-C8 111°; hydrogen bond N15-H···O3 2.10 Å,7.35
4,H19-N1-C2-O3 3°; N1-C2-C4-C5 144°; C2-C4-C5-C6 -45°; C4-C5-C6-C7 -55°; C5-C6-C7-C8 112°; hydrogen bond N15-H···O3 1.84 Å,9.33

### NC[C@@H](C(=O)NCC(N)=O)C1CC1

conformer,shape,ΔE (kJ/mol)
1,H14-N1-C2-C3 -59°; N1-C2-C3-C4 -63°; C2-C3-C4-O5 -32°; C3-C4-N6-C7 177°; C4-N6-C7-C8 83°; hydrogen bond N9-H···O5 2.03 Å,0.00
2,H14-N1-C2-C3 -174°; N1-C2-C3-C4 73°; C2-C3-C4-O5 140°; C3-C4-N6-C7 -177°; C4-N6-C7-C8 -83°; hydrogen bond N6-H···N1 1.98 Å; hydrogen bond N9-H···O5 2.00 Å,1.00
3,H14-N1-C2-C3 -66°; N1-C2-C3-C4 -70°; C2-C3-C4-O5 -138°; C3-C4-N6-C7 -166°; C4-N6-C7-C8 65°; hydrogen bond N6-H···N1 1.98 Å,3.77
4,H14-N1-C2-C3 160°; N1-C2-C3-C4 48°; C2-C3-C4-O5 50°; C3-C4-N6-C7 -6°; C4-N6-C7-C8 90°; hydrogen bond N9-H···N1 2.09 Å,5.12
5,H14-N1-C2-C3 60°; N1-C2-C3-C4 51°; C2-C3-C4-O5 -138°; C3-C4-N6-C7 -171°; C4-N6-C7-C8 91°; hydrogen bond N9-H···N1 2.15 Å,5.20

### NC[C@@H](C(=O)NCC(N)=O)[N+](=O)[O-]

conformer,shape,ΔE (kJ/mol)
1,H14-N1-C2-C3 159°; N1-C2-C3-C4 -69°; C2-C3-C4-O5 -130°; C3-C4-N6-C7 178°; C4-N6-C7-C8 83°; hydrogen bond N6-H···N1 2.03 Å; hydrogen bond N9-H···O5 2.03 Å,0.00
2,H14-N1-C2-C3 177°; N1-C2-C3-C4 -56°; C2-C3-C4-O5 -161°; C3-C4-N6-C7 180°; C4-N6-C7-C8 -81°; hydrogen bond N6-H···N1 1.97 Å; hydrogen bond N9-H···O5 2.05 Å,2.56
3,H14-N1-C2-C3 -158°; N1-C2-C3-C4 174°; C2-C3-C4-O5 -20°; C3-C4-N6-C7 180°; C4-N6-C7-C8 -84°; hydrogen bond N6-H···O12 2.08 Å; hydrogen bond N9-H···O5 2.07 Å,3.58
4,H14-N1-C2-C3 147°; N1-C2-C3-C4 66°; C2-C3-C4-O5 97°; C3-C4-N6-C7 162°; C4-N6-C7-C8 -68°; hydrogen bond N1-H···O10 2.12 Å; hydrogen bond N6-H···N1 2.27 Å,3.73
5,H14-N1-C2-C3 157°; N1-C2-C3-C4 -70°; C2-C3-C4-O5 -132°; C3-C4-N6-C7 179°; C4-N6-C7-C8 177°; hydrogen bond N6-H···N1 2.09 Å,7.19